A relaxed molecule, computed positions (Å). Atoms in the order of the SMILES, hydrogens last

C[S@](=O)[C@H]1CC[C@@H](C(N)=O)C1=O:

23
C[S@](=O)[C@H]1CC[C@@H](C(N)=O)C1=O
C -1.619 2.569 -0.629
S -1.772 1.095 0.379
O -2.439 1.493 1.638
C 0.025 0.964 0.781
C 0.195 -0.021 1.932
C 0.235 -1.392 1.248
C 1.011 -1.145 -0.041
C 0.733 -2.157 -1.148
N 1.219 -1.818 -2.367
O 0.166 -3.204 -0.912
C 0.721 0.309 -0.396
O 0.993 0.857 -1.442
H -2.612 2.799 -1.006
H -0.928 2.373 -1.447
H -1.260 3.375 0.008
H 0.379 1.977 0.967
H -0.605 0.077 2.663
H 1.139 0.187 2.436
H -0.770 -1.731 0.998
H 0.689 -2.161 1.867
H 2.090 -1.178 0.151
H 0.967 -2.414 -3.135
H 1.442 -0.852 -2.548

Bonds of each atom but hydrogen, with their lengths:
C1: S2 1.792, H13 1.087, H14 1.089, H15 1.088
S2: C1 1.792, O3 1.479, C4 1.846
O3: S2 1.479
C4: S2 1.846, C5 1.524, C11 1.516, H16 1.089
C5: C4 1.524, C6 1.533, H17 1.088, H18 1.090
C6: C5 1.533, C7 1.525, H19 1.090, H20 1.087
C7: C6 1.525, C8 1.525, C11 1.525, H21 1.096
C8: C7 1.525, N9 1.355, O10 1.214
N9: C8 1.355, H22 1.004, H23 1.008
O10: C8 1.214
C11: C4 1.516, C7 1.525, O12 1.212
O12: C11 1.212

Angles: C1–S2–O3 107°, C1–S2–C4 96°, O3–S2–C4 106°, S2–C4–C5 109°, S2–C4–C11 108°, C5–C4–C11 105°, C4–C5–C6 104°, C5–C6–C7 104°, C6–C7–C8 114°, C6–C7–C11 105°, C8–C7–C11 115°, C7–C8–N9 115°, C7–C8–O10 121°, N9–C8–O10 124°, C4–C11–C7 109°, C4–C11–O12 125°, C7–C11–O12 126°